# Electron affinities of radicals, calculated (isolated molecules, 298.15 K, machine-learned potential, ±0.02 eV)

radical,anion,electron affinity (eV)
CP(C)C(C)([O])C#N,CP(C)C(C)([O-])C#N,2.759